## Heats of reaction, calculated (gas phase, 298.15 K, ±0.6 kcal/mol)

reaction: ΔH (kcal/mol)
- O=C(O)CC(=O)CS + C#N (hydrogen cyanide) → N#CC(O)(CS)CC(=O)O: -13.9
- O=C(O)CC(=O)CS + ClCl (chlorine) → O=C(O)C(Cl)C(=O)CS + Cl (hydrogen chloride): -22.2
- O=CCC(=O)CC=O + CO (methanol) → COC(O)CC(=O)CC=O: -14.5
- O=CCC(=O)CC=O + C (methane) → C=O (formaldehyde) + CCC(=O)CC=O: 8.8
- O=CCC(=O)CCO + [H][H] (hydrogen) → O=CCC(O)CCO: -16.5
- O=CCC(=O)CCO → C=CC(=O)CC=O + O (water): 10.0
- O=CCC(=O)CS + C (methane) → CCC=O (propanal) + O=CCS: 6.8
- O=CCC(=O)CS + CO (methanol) → COC(O)(CS)CC=O: -13.0
- O=NOCC(=O)CF + ClCl (chlorine) → O=NOCC(=O)C(F)Cl + Cl (hydrogen chloride): -27.5
- O=NOCC(=O)CF + O (water) → O=NOCC(O)(O)CF: -9.6
- C=C(C)CC(=O)F + ClCl (chlorine) → C=C(CCl)CC(=O)F + Cl (hydrogen chloride): -27.6
- C=C(C)CC(=O)F + O (water) → CC(CO)CC(=O)F: -8.1
- C=CCC(=O)F + O (water) → CC(O)CC(=O)F: -13.8
- C=CCC(=O)F + Cl (hydrogen chloride) → CC(Cl)CC(=O)F: -17.4
- CCCC(=O)F + ClCl (chlorine) → CC(Cl)CC(=O)F + Cl (hydrogen chloride): -30.0
- CCCC(=O)F + C (methane) → CC(=O)F + CCC (propane): 2.8
- CN(C)CC(=O)F + ClCl (chlorine) → CN(CCl)CC(=O)F + Cl (hydrogen chloride): -33.2
- CN(C)CC(=O)F + C (methane) → CCN(C)C + O=CF: 9.3
- COC(=O)CC(=O)F + O (water) → CO (methanol) + O=C(O)CC(=O)F: 5.5
- COC(=O)CC(=O)F + C (methane) → CCC(=O)F + COC=O (methyl formate): 4.3
- CP(C)CC(=O)F + ClCl (chlorine) → CP(C)C(Cl)C(=O)F + Cl (hydrogen chloride): -23.9
- CP(C)CC(=O)F + ClCl (chlorine) → CP(CCl)CC(=O)F + Cl (hydrogen chloride): -26.9
- N#CCCC(=O)F + C (methane) → CC(=O)F + CCC#N: 0.2
- N#CCCC(=O)F + ClCl (chlorine) → N#CC(Cl)CC(=O)F + Cl (hydrogen chloride): -21.9